Computed bond strengths (gas phase, 298.15 K, ±0.5 kcal/mol):

CCC(Cl)C#N:

bond	radicals formed	bond dissociation enthalpy (kcal/mol)
C-Cl	CC[CH]C#N + chlorine atom, [Cl]	71.9
C-C	ethyl radical, [CH2]C + N#C[CH]Cl	81.5
C-H	CC[C](Cl)C#N + hydrogen atom, [H]	88.7
C-C	methyl radical, [CH3] + [CH2]C(Cl)C#N	91.4
C-H	C[CH]C(Cl)C#N + hydrogen atom, [H]	98.8
C-H	[CH2]CC(Cl)C#N + hydrogen atom, [H]	102.1
C-C	CC[CH]Cl + [C]#N	113.1

NC(O)(CCCl)C(F)F:

bond	radicals formed	bond dissociation enthalpy (kcal/mol)
C-Cl	[CH2]CC(N)(O)C(F)F + chlorine atom, [Cl]	83.6
C-C	N[C](O)C(F)F + [CH2]CCl	85.4
C-N	amino radical, [NH2] + O[C](CCCl)C(F)F	87.5
C-C	N[C](O)CCCl + F[CH]F	89.5
C-C	[CH2]C(N)(O)C(F)F + [CH2]Cl	89.5
C-O	N[C](CCCl)C(F)F + hydroxyl radical, [OH]	92.7
C-H	NC(O)(C[CH]Cl)C(F)F + hydrogen atom, [H]	97.2
C-H	NC(O)([CH]CCl)C(F)F + hydrogen atom, [H]	99.0
C-H	NC(O)(CCCl)[C](F)F + hydrogen atom, [H]	103.5
N-H	[NH]C(O)(CCCl)C(F)F + hydrogen atom, [H]	103.7
O-H	NC([O])(CCCl)C(F)F + hydrogen atom, [H]	107.1
C-F	NC(O)([CH]F)CCCl + fluorine atom, [F]	121.6

COCCCCCC(=O)OC:

bond	radicals formed	bond dissociation enthalpy (kcal/mol)
C-O	methyl radical, [CH3] + COC(=O)CCCCC[O]	83.5
C-O	methoxy radical, C[O] + [CH2]CCCCC(=O)OC	85.6
C-C	[CH2]CCCOC + [CH2]C(=O)OC	85.6
C-C	[CH2]OC + [CH2]CCCC(=O)OC	86.1
C-O	COCCCCCC([O])=O + methyl radical, [CH3]	87.2
C-C	[CH2]CCOC + [CH2]CC(=O)OC	89.1
C-C	[CH2]COC + [CH2]CCC(=O)OC	89.9
C-H	COCCCC[CH]C(=O)OC + hydrogen atom, [H]	93.5
C-C	[CH2]CCCCOC + CO[C]=O	93.6
C-H	CO[CH]CCCCC(=O)OC + hydrogen atom, [H]	94.9
C-H	[CH2]OCCCCCC(=O)OC + hydrogen atom, [H]	95.8
C-H	[CH2]OC(=O)CCCCCOC + hydrogen atom, [H]	99.0
C-H	COCC[CH]CCC(=O)OC + hydrogen atom, [H]	99.2
C-H	COCCC[CH]CC(=O)OC + hydrogen atom, [H]	99.5
C-H	COC[CH]CCCC(=O)OC + hydrogen atom, [H]	99.9
C-O	COCCCCC[C]=O + methoxy radical, C[O]	100.1

C=CC(N=C=O)C(C)(C)C:

bond	radicals formed	bond dissociation enthalpy (kcal/mol)
C-C	C=C[CH]N=C=O + tert-butyl radical, C[C](C)C	68.2
C-N	C=C[CH]C(C)(C)C + [N]=C=O	78.0
C-H	C=C[C](N=C=O)C(C)(C)C + hydrogen atom, [H]	79.4
C-C	C=CC(N=C=O)[C](C)C + methyl radical, [CH3]	88.2
C-C	vinyl radical, [CH]=C + CC(C)(C)[CH]N=C=O	92.9
C-H	[CH2]C(C)(C)C(C=C)N=C=O + hydrogen atom, [H]	101.9
C-H	C=[C]C(N=C=O)C(C)(C)C + hydrogen atom, [H]	107.9
C-H	[CH]=CC(N=C=O)C(C)(C)C + hydrogen atom, [H]	111.0

NC(=O)c1nc(-c2ccccc2)co1:

bond	radicals formed	bond dissociation enthalpy (kcal/mol)
C-N	amino radical, [NH2] + O=[C]c1nc(-c2ccccc2)co1	103.5
C-C	N[C]=O + [c]1nc(-c2ccccc2)co1	107.3
C-H	NC(=O)c1nc(-c2[c]cccc2)co1 + hydrogen atom, [H]	112.4
C-H	NC(=O)c1nc(-c2c[c]ccc2)co1 + hydrogen atom, [H]	112.8
C-H	NC(=O)c1nc(-c2cc[c]cc2)co1 + hydrogen atom, [H]	113.1
N-H	[NH]C(=O)c1nc(-c2ccccc2)co1 + hydrogen atom, [H]	115.7
C-H	NC(=O)c1nc(-c2ccccc2)[c]o1 + hydrogen atom, [H]	121.3
C-C	NC(=O)c1n[c]co1 + phenyl radical, [c]1ccccc1	126.2

NCC(CO)CO:

bond	radicals formed	bond dissociation enthalpy (kcal/mol)
C-C	[CH2]N + OC[CH]CO	84.3
C-N	amino radical, [NH2] + [CH2]C(CO)CO	87.2
C-C	NC[CH]CO + [CH2]O	87.4
C-H	NCC([CH]O)CO + hydrogen atom, [H]	93.1
C-H	N[CH]C(CO)CO + hydrogen atom, [H]	93.5
C-O	[CH2]C(CN)CO + hydroxyl radical, [OH]	94.2
C-H	NC[C](CO)CO + hydrogen atom, [H]	98.5
N-H	[NH]CC(CO)CO + hydrogen atom, [H]	100.2
O-H	NCC(C[O])CO + hydrogen atom, [H]	104.4

C#CCC=CCC(=O)O:

bond	radicals formed	bond dissociation enthalpy (kcal/mol)
C-C	C#CCC=C[CH2] + O=[C]O	77.8
C-H	C#C[CH]C=CCC(=O)O + hydrogen atom, [H]	78.9
C-H	C#CCC=C[CH]C(=O)O + hydrogen atom, [H]	81.7
C-C	C#C[CH2] + [CH]=CCC(=O)O	89.8
C-C	[CH]=CCC#C + [CH2]C(=O)O	97.6
C-O	C#CCC=CC[C]=O + hydroxyl radical, [OH]	109.0
O-H	C#CCC=CCC([O])=O + hydrogen atom, [H]	109.5
C-H	C#CC[C]=CCC(=O)O + hydrogen atom, [H]	109.8
C-C	[C]#C + [CH2]C=CCC(=O)O	110.1
C-H	C#CCC=[C]CC(=O)O + hydrogen atom, [H]	110.4
C-H	[C]#CCC=CCC(=O)O + hydrogen atom, [H]	133.5

CN(C)c1ccc2nc([N+](=O)[O-])[nH]c2c1:

bond	radicals formed	bond dissociation enthalpy (kcal/mol)
C-N	methyl radical, [CH3] + C[N]c1ccc2nc([N+](=O)[O-])[nH]c2c1	69.5
C-N	CN(C)c1ccc2n[c][nH]c2c1 + O=[N+][O-]	73.2
C-H	[CH2]N(C)c1ccc2nc([N+](=O)[O-])[nH]c2c1 + hydrogen atom, [H]	90.0
N-H	CN(C)c1ccc2c(c1)[N]C([N+](=O)[O-])=N2 + hydrogen atom, [H]	90.8
C-N	C[N]C + O=[N+]([O-])c1nc2cc[c]cc2[nH]1	95.4
C-H	CN(C)c1[c]cc2nc([N+](=O)[O-])[nH]c2c1 + hydrogen atom, [H]	111.4
C-H	CN(C)c1[c]c2[nH]c([N+](=O)[O-])nc2cc1 + hydrogen atom, [H]	113.3
C-H	CN(C)c1c[c]c2nc([N+](=O)[O-])[nH]c2c1 + hydrogen atom, [H]	114.8